Enthalpies of isomers of C13H13F3O2, computed (isolated molecules, 298.15 K, ±0.012 eV)

isomer	relative enthalpy (eV)
C=C[C@@H](OC/C=C/OC(F)(F)F)c1ccccc1	0.000
C=C[C@@H](OC/C=C\OC(F)(F)F)c1ccccc1	0.015